A relaxed molecule, computed positions (Å). Atoms in the order of the SMILES, hydrogens last

## C=C[C@@H](S/C=C/C)C(=O)O

Bonds of each atom but hydrogen, with their lengths:
C1: C2 1.33, H11 1.09, H12 1.08
C2: C1 1.33, C3 1.49, H13 1.09
C3: C2 1.49, S4 1.84, C8 1.51, H14 1.08
S4: C3 1.84, C5 1.75
C5: S4 1.75, C6 1.34, H15 1.09
C6: C5 1.34, C7 1.49, H16 1.08
C7: C6 1.49, H17 1.09, H18 1.10, H19 1.09
C8: C3 1.51, O9 1.21, O10 1.34
O9: C8 1.21
O10: C8 1.34, H20 0.97

Double bonds: C1=C2, C5=C6, C8=O9

C3 [C@@H]: H14, S4, C8 clockwise seen from C2
C5=C6 E: S4 and C7 on opposite sides

C1: at (-1.86, -1.67, 1.79)
C2: at (-0.85, -0.94, 1.32)
C3: at (0.31, -1.54, 0.60)
S4: at (0.34, -1.10, -1.19)
C5: at (0.32, 0.65, -1.12)
C6: at (-0.51, 1.37, -1.88)
C7: at (-0.46, 2.86, -1.97)
C8: at (1.63, -1.10, 1.18)
O9: at (1.87, 0.01, 1.59)
O10: at (2.54, -2.09, 1.16)
H11: at (-1.87, -2.75, 1.68)
H12: at (-2.69, -1.21, 2.30)
H13: at (-0.84, 0.14, 1.43)
H14: at (0.26, -2.62, 0.60)
H15: at (1.06, 1.12, -0.48)
H16: at (-1.24, 0.85, -2.49)
H17: at (-1.43, 3.29, -1.74)
H18: at (-0.21, 3.18, -2.99)
H19: at (0.28, 3.27, -1.29)
H20: at (3.36, -1.71, 1.50)